Proton affinities (computed, isolated molecules, 298.15 K, ±1.9 kJ/mol)

N#CC(=O)CCl:

ion formed: atom | proton affinity (kJ/mol)
[NH+]#CC(=O)CCl: N | 736
N#CC(=[OH+])CCl: O | 705

CC(=O)C(NC(=O)c1ccccc1)C(F)(F)F:

CC(=O)C(NC(=[OH+])c1ccccc1)C(F)(F)F: O | 888

C=CCC(CCl)=NO:

C=CCC(CCl)=[NH+]O: N | 864
C=CCC(CCl)=N[OH2+]: O | 767